## Computed reaction energies (isolated molecules, 298.15 K, machine-learned potential, ±0.7 kcal/mol)

reaction	ΔH (kcal/mol)	Gibbs energy of reaction (kcal/mol)
CS(=O)CC(=O)N=CC#N + methane (C) -> hydrogen cyanide (C#N) + CC=NC(=O)CS(C)=O	-0.4	-1.1
CS(=O)CC(=O)N=CC#N + water (O) -> CS(=O)CC(=O)N=CC(N)=O	-23.3	-12.0
CS(=O)CC(=O)N=CC#N + hydrogen ([H][H]) -> CS(=O)CC(=O)NCC#N	-41.3	-32.2
CS(=O)CC(=O)N=CC#N + chlorine (ClCl) -> N#CC=NC(=O)CS(=O)CCl + hydrogen chloride (Cl)	-22.7	-22.3
CS(=O)CC(=O)N=CC#N + chlorine (ClCl) -> CS(=O)C(Cl)C(=O)N=CC#N + hydrogen chloride (Cl)	-21.6	-21.2
CS(=O)CC(=O)N=CC#N + methane (C) -> CCS(C)=O + N#CC=NC=O	10.4	7.6
C=CC=CC=CC(=O)O + methanol (CO) -> C=CC=CC=CC(=O)OC + water (O)	-5.0	-3.7
C=CC=CC=CC(=O)O + hydrogen ([H][H]) -> C=CCCC=CC(=O)O	-19.1	-11.0
C=CC=CC=CC(=O)O + ethylene (C=C) -> C=CC1C=CC(C(=O)O)CC1	-31.8	-17.7
C=CC=CC=CC(=O)O + bromine (BrBr) -> O=C(O)C=CC=CC(Br)CBr	-24.0	-12.7
C=CC=CC=CC(=O)O + methane (C) -> acrylic acid (C=CC(=O)O) + C=CC=CC	10.6	8.5
C=CC=CC=CC(=O)O + hydrogen bromide (Br) -> CC(Br)C=CC=CC(=O)O	-14.2	-3.6
C=CC=CC=CC(=O)O + 1,3-butadiene (C=CC=C) -> C=CC1CC=CCC1C=CC(=O)O	-30.2	-15.7
C=CC=CC=CC(=O)O + water (O) -> C=CCC(O)C=CC(=O)O	-1.1	10.2
CS(=O)C1C=CC(O)C=C1 + water (O) -> CS(=O)C1C=CC(O)CC1O	-8.6	3.5
CS(=O)C1C=CC(O)C=C1 + chlorine (ClCl) -> CS(=O)C1C=CC(O)(Cl)C=C1 + hydrogen chloride (Cl)	-31.9	-32.0
CS(=O)C1C=CC(O)C=C1 -> CS(=O)C1C=CC(=O)C=C1 + hydrogen ([H][H])	11.2	1.5
CS(=O)C1C=CC(O)C=C1 + hydrogen bromide (Br) -> CS(=O)C1C=CC(O)CC1Br	-12.9	-2.0
CS(=O)C1C=CC(O)C=C1 + hydrogen bromide (Br) -> CS(=O)C1C=CC(O)C(Br)C1	-14.2	-4.0
CS(=O)C1C=CC(O)C=C1 + hydrogen ([H][H]) -> CS(=O)C1C=CC(O)CC1	-23.9	-16.1
CS(=O)C1C=CC(O)C=C1 + chlorine (ClCl) -> O=S(CCl)C1C=CC(O)C=C1 + hydrogen chloride (Cl)	-21.7	-21.9
CS(=O)C1C=CC(O)C=C1 + water (O) -> CS(=O)C1C=CC(O)C(O)C1	-10.3	1.4
NC(=O)c1coc(C(=O)O)n1 + methylamine (CN) -> CNC(=O)c1nc(C(N)=O)co1 + water (O)	-11.5	-11.2
NC(=O)c1coc(C(=O)O)n1 + methanol (CO) -> COC(=O)c1nc(C(N)=O)co1 + water (O)	-5.5	-4.4
NC(=O)c1coc(C(=O)O)n1 + chlorine (ClCl) -> NC(=O)c1nc(C(=O)O)oc1Cl + hydrogen chloride (Cl)	-23.8	-23.3
NC(=O)c1coc(C(=O)O)n1 -> NC(=O)c1cocn1 + carbon dioxide (O=C=O)	-10.1	-20.7
NC(=O)c1coc(C(=O)O)n1 + methane (C) -> Cc1nc(C(N)=O)co1 + formic acid (O=CO)	-0.7	-3.0
NC(=O)c1coc(C(=O)O)n1 + water (O) -> ammonia (N) + O=C(O)c1coc(C(=O)O)n1	5.1	5.4
NC(=O)c1coc(C(=O)O)n1 + nitric acid (O[N+](=O)[O-]) -> NC(=O)c1nc(C(=O)O)oc1[N+](=O)[O-] + water (O)	-13.6	-11.8
NC(=O)c1coc(C(=O)O)n1 + methane (C) -> Cc1coc(C(=O)O)n1 + formamide (NC=O)	7.5	5.1
COC(=O)c1ccc(C#N)nc1 + methane (C) -> methyl formate (COC=O) + Cc1ccc(C#N)nc1	7.6	4.9
COC(=O)c1ccc(C#N)nc1 + chlorine (ClCl) -> N#Cc1ccc(C(=O)OCCl)cn1 + hydrogen chloride (Cl)	-25.9	-25.4
COC(=O)c1ccc(C#N)nc1 + chlorine (ClCl) -> COC(=O)c1cnc(C#N)cc1Cl + hydrogen chloride (Cl)	-23.4	-22.8
COC(=O)c1ccc(C#N)nc1 + water (O) -> COC(=O)c1ccc(C(N)=O)nc1	-25.0	-13.6
COC(=O)c1ccc(C#N)nc1 + chlorine (ClCl) -> COC(=O)c1cnc(C#N)c(Cl)c1 + hydrogen chloride (Cl)	-25.9	-25.3
COC(=O)c1ccc(C#N)nc1 + methane (C) -> hydrogen cyanide (C#N) + COC(=O)c1ccc(C)nc1	3.3	2.2
COC(=O)c1ccc(C#N)nc1 + nitric acid (O[N+](=O)[O-]) -> COC(=O)c1ccc(C#N)nc1[N+](=O)[O-] + water (O)	-20.9	-19.6
COC(=O)c1ccc(C#N)nc1 + nitric acid (O[N+](=O)[O-]) -> COC(=O)c1cnc(C#N)cc1[N+](=O)[O-] + water (O)	-19.3	-17.9
N#CCCc1cccc(C#N)c1 + chlorine (ClCl) -> N#Cc1cccc(CC(Cl)C#N)c1 + hydrogen chloride (Cl)	-23.7	-23.1
N#CCCc1cccc(C#N)c1 + chlorine (ClCl) -> N#CCC(Cl)c1cccc(C#N)c1 + hydrogen chloride (Cl)	-27.1	-26.5
N#CCCc1cccc(C#N)c1 + chlorine (ClCl) -> N#CCCc1cc(C#N)ccc1Cl + hydrogen chloride (Cl)	-28.9	-28.3
N#CCCc1cccc(C#N)c1 + methane (C) -> acetonitrile (CC#N) + CCc1cccc(C#N)c1	1.3	-0.4
N#CCCc1cccc(C#N)c1 + water (O) -> N#CCCc1cccc(C(N)=O)c1	-19.2	-7.5
N#CCCc1cccc(C#N)c1 + nitric acid (O[N+](=O)[O-]) -> N#CCCc1cccc(C#N)c1[N+](=O)[O-] + water (O)	-23.0	-21.4
N#CCCc1cccc(C#N)c1 + methane (C) -> hydrogen cyanide (C#N) + Cc1cccc(CCC#N)c1	8.5	7.3
N#CCCc1cccc(C#N)c1 + chlorine (ClCl) -> N#CCCc1cccc(C#N)c1Cl + hydrogen chloride (Cl)	-27.9	-27.2
COc1ccc(CCOS(C)(=O)=O)cc1 + chlorine (ClCl) -> COc1ccc(CCOS(C)(=O)=O)cc1Cl + hydrogen chloride (Cl)	-27.4	-26.5
COc1ccc(CCOS(C)(=O)=O)cc1 + water (O) -> COc1ccc(CCO)cc1 + CS(=O)(=O)O	5.3	2.6
COc1ccc(CCOS(C)(=O)=O)cc1 + methane (C) -> CCc1ccc(OC)cc1 + methyl methanesulfonate (COS(C)(=O)=O)	7.6	3.5
COc1ccc(CCOS(C)(=O)=O)cc1 + nitric acid (O[N+](=O)[O-]) -> COc1ccc(CCOS(C)(=O)=O)c([N+](=O)[O-])c1 + water (O)	-28.6	-26.9
COc1ccc(CCOS(C)(=O)=O)cc1 + nitric acid (O[N+](=O)[O-]) -> COc1ccc(CCOS(C)(=O)=O)cc1[N+](=O)[O-] + water (O)	-24.3	-23.0
COc1ccc(CCOS(C)(=O)=O)cc1 + chlorine (ClCl) -> CS(=O)(=O)OCCc1ccc(OCCl)cc1 + hydrogen chloride (Cl)	-30.2	-29.2
COc1ccc(CCOS(C)(=O)=O)cc1 + ammonia (N) -> COc1ccc(CCN)cc1 + CS(=O)(=O)O	2.9	0.3
COc1ccc(CCOS(C)(=O)=O)cc1 + methane (C) -> CCOS(C)(=O)=O + COc1ccc(C)cc1	4.3	-0.3
NC(=O)C(Nc1cccs1)C(=O)O + chlorine (ClCl) -> NC(=O)C(Nc1sccc1Cl)C(=O)O + hydrogen chloride (Cl)	-27.0	-26.2
NC(=O)C(Nc1cccs1)C(=O)O + water (O) -> ammonia (N) + O=C(O)C(Nc1cccs1)C(=O)O	6.5	6.6
NC(=O)C(Nc1cccs1)C(=O)O + methylamine (CN) -> CNC(=O)C(Nc1cccs1)C(N)=O + water (O)	-10.8	-10.4
NC(=O)C(Nc1cccs1)C(=O)O + nitric acid (O[N+](=O)[O-]) -> NC(=O)C(Nc1ccc([N+](=O)[O-])s1)C(=O)O + water (O)	-27.0	-25.4
NC(=O)C(Nc1cccs1)C(=O)O + chlorine (ClCl) -> NC(=O)C(Nc1cc(Cl)cs1)C(=O)O + hydrogen chloride (Cl)	-27.7	-27.1
NC(=O)C(Nc1cccs1)C(=O)O + methane (C) -> acetic acid (CC(=O)O) + NC(=O)CNc1cccs1	5.5	1.7
NC(=O)C(Nc1cccs1)C(=O)O -> NC(=O)CNc1cccs1 + carbon dioxide (O=C=O)	-3.6	-15.3
NC(=O)C(Nc1cccs1)C(=O)O + methane (C) -> acetamide (CC(N)=O) + O=C(O)CNc1cccs1	8.0	3.1